Calculated positions (Å) and forces (eV/Å, ±0.009), one bond to hydrogen stretched or pressed. Atoms in the order of the SMILES, hydrogens last

molecule          bond    relaxed length (Å)  length (Å)  force on H, away from its neighbour (eV/Å)  energy above the relaxed shape (eV)
CC(C)(C)CC=C=CCN  C9–H24  1.09                1.20        -2.58                                       0.16

**CC(C)(C)CC=C=CCN**

atom x y z Fx Fy Fz
C1 0.37 3.10 -0.78 0.00 -0.01 0.03
C2 0.35 1.58 -0.91 0.00 0.01 -0.02
C3 1.04 1.19 -2.22 -0.01 -0.01 -0.02
C4 -1.10 1.09 -0.93 -0.01 0.02 0.02
C5 1.09 0.99 0.30 0.01 0.01 0.01
C6 1.22 -0.51 0.29 -0.01 -0.01 0.01
C7 0.60 -1.30 1.13 -0.03 -0.02 0.00
C8 -0.06 -2.06 1.97 -0.07 0.00 0.07
C9 -1.43 -2.63 1.68 -1.40 0.60 1.69
N10 -1.47 -4.09 1.59 -0.06 0.08 0.07
H11 -0.17 3.57 -1.60 -0.01 0.01 -0.02
H12 -0.11 3.42 0.16 0.01 -0.01 -0.02
H13 1.39 3.48 -0.78 0.00 0.00 0.00
H14 0.99 0.11 -2.38 0.00 0.01 0.00
H15 0.56 1.67 -3.06 0.00 -0.01 0.01
H16 2.09 1.48 -2.21 0.01 0.00 0.00
H17 -1.64 1.53 -1.77 0.00 -0.01 0.01
H18 -1.15 0.01 -1.01 0.00 -0.01 -0.01
H19 -1.61 1.39 -0.01 0.00 -0.01 -0.01
H20 2.10 1.43 0.33 0.00 0.00 0.00
H21 0.58 1.30 1.21 0.00 0.00 0.00
H22 1.86 -0.96 -0.46 0.00 0.00 -0.01
H23 0.41 -2.33 2.91 -0.01 0.00 -0.02
H24 -2.18 -2.30 2.55 1.63 -0.70 -1.88
H25 -1.80 -2.21 0.75 -0.07 0.02 0.06
H26 -0.81 -4.40 0.89 0.01 0.02 -0.01
H27 -1.19 -4.51 2.46 0.00 -0.01 0.00